Distorted molecules, calculated positions (Å) and forces (meV/Å, ±9). Atoms in the order of the SMILES, hydrogens last

## C=C[C@@H](CN)C[C@@H](C=C)c1ccco1

Energy above the relaxed shape: 476 meV

Positions:
C1 2.345 0.149 2.714
C2 2.272 -0.321 1.469
C3 1.332 0.090 0.445
C4 2.025 0.832 -0.676
N5 2.647 2.064 -0.178
C6 0.554 -1.160 -0.067
C7 -0.632 -0.802 -1.067
C8 -1.253 -2.079 -1.508
C9 -2.537 -2.393 -1.449
C10 -1.584 0.149 -0.456
C11 -2.126 1.297 -0.848
C12 -2.937 1.779 0.220
C13 -2.854 0.878 1.161
O14 -1.989 -0.154 0.796
H15 3.101 -0.217 3.433
H16 1.688 0.932 3.084
H17 3.046 -1.094 1.188
H18 0.612 0.822 0.876
H19 2.787 0.092 -1.167
H20 1.346 1.116 -1.444
H21 3.312 1.817 0.564
H22 3.189 2.543 -0.910
H23 1.267 -1.834 -0.555
H24 0.133 -1.672 0.761
H25 -0.164 -0.284 -1.953
H26 -0.526 -2.823 -1.957
H27 -2.869 -3.328 -1.811
H28 -3.257 -1.673 -1.047
H29 -1.939 1.779 -1.799
H30 -3.572 2.668 0.212
H31 -3.320 0.742 2.119

Forces:
C1 459 44 769
C2 2025 -1189 885
C3 -1905 411 -690
C4 2244 -974 -556
N5 626 -122 57
C6 -9 1503 -1192
C7 1791 234 -146
C8 1162 -1089 -1001
C9 -245 1025 418
C10 756 -910 321
C11 71 1340 -1404
C12 -909 2034 -1726
C13 582 -2490 2151
O14 -1005 607 680
H15 -514 192 -607
H16 -44 -158 -160
H17 -950 757 132
H18 288 -517 -76
H19 -1063 1090 678
H20 -692 141 -572
H21 -334 221 -377
H22 -444 -455 445
H23 -189 47 -93
H24 -387 -482 830
H25 -527 -547 696
H26 -895 881 606
H27 -435 -746 -221
H28 152 -417 -148
H29 -92 -69 175
H30 423 -457 86
H31 58 96 41

## CC(=O)ONC(=O)NCl

Energy above the relaxed shape: 747 meV

Positions:
C1 -1.879 1.787 -0.236
C2 -0.563 1.085 -0.258
O3 0.204 0.998 -1.173
O4 -0.319 0.512 0.970
N5 0.818 -0.297 0.974
C6 0.596 -1.492 0.294
O7 -0.486 -1.918 -0.015
N8 1.740 -2.277 0.132
Cl9 3.084 -1.601 0.032
H10 -1.862 2.603 -0.951
H11 -2.642 1.069 -0.533
H12 -2.114 2.146 0.761
H13 1.621 0.224 0.642
H14 1.619 -2.932 -0.627

Forces:
C1 -7 24 2
C2 45 -25 -5
O3 -24 3 24
O4 -7 -13 -24
N5 84 82 -6
C6 -596 -603 101
O7 -155 154 -36
N8 -6652 -3113 -114
Cl9 7955 3722 -220
H10 -4 -11 4
H11 1 -7 4
H12 7 -3 -12
H13 -33 20 18
H14 -613 -230 263

## FC(F)(F)ONC(=S)NCCl

Energy above the relaxed shape: 1101 meV

Positions:
F1 -2.256 1.097 2.333
C2 -1.955 0.055 1.579
F3 -2.485 0.247 0.377
F4 -2.473 -1.035 2.108
O5 -0.604 -0.161 1.511
N6 0.021 0.998 0.966
C7 0.842 0.741 -0.132
S8 2.291 2.017 -0.528
N9 0.483 -0.332 -0.862
C10 1.226 -0.769 -1.991
Cl11 2.516 -1.936 -1.546
H12 0.528 1.464 1.707
H13 -0.178 -0.971 -0.451
H14 0.573 -1.284 -2.685
H15 1.714 0.082 -2.451

Forces:
F1 36 -33 -27
C2 -235 37 21
F3 53 -12 36
F4 58 33 -24
O5 89 37 -103
N6 946 55 -566
C7 1947 1914 -766
S8 -3615 -3176 979
N9 677 1043 556
C10 267 -105 -258
Cl11 -124 61 6
H12 -3 114 24
H13 -87 -43 68
H14 -12 16 10
H15 5 58 43

## CSSCc1ccccc1

Energy above the relaxed shape: 1845 meV

Positions:
C1 1.110 1.960 1.212
S2 2.482 1.501 0.122
S3 1.645 1.556 -1.726
C4 0.770 0.050 -1.951
C5 0.028 -0.552 -0.914
C6 -1.270 -0.042 -0.944
C7 -2.174 -0.353 0.062
C8 -1.787 -1.177 1.118
C9 -0.499 -1.694 1.151
C10 0.404 -1.385 0.138
H11 0.348 1.185 1.230
H12 1.544 2.073 2.204
H13 0.686 2.907 0.891
H14 0.587 -0.137 -2.951
H15 1.883 -0.823 -1.959
H16 -1.565 0.616 -1.752
H17 -3.177 0.049 0.029
H18 -2.489 -1.415 1.905
H19 -0.193 -2.336 1.966
H20 1.411 -1.778 0.169

Forces:
C1 34 80 -8
S2 -161 -301 -114
S3 -152 1787 64
C4 7917 -4070 429
C5 -3085 521 1265
C6 -895 -378 891
C7 -207 4 9
C8 -59 54 -34
C9 -5 14 -99
C10 428 76 -294
H11 24 -7 -2
H12 2 -14 9
H13 -8 10 -18
H14 -1281 213 -1940
H15 -2604 1991 -141
H16 10 -13 49
H17 -35 -8 32
H18 20 6 -15
H19 12 13 -48
H20 44 25 -34

## C/C(=C\F)C1CCC1

Energy above the relaxed shape: 227 meV

Positions:
C1 0.011 -1.817 -1.415
C2 -0.655 -0.614 -0.828
C3 -1.909 -0.424 -0.787
F4 -2.818 -1.308 -1.293
C5 0.279 0.401 -0.194
C6 -0.246 1.538 0.671
C7 1.052 1.381 1.517
C8 1.202 -0.042 0.958
H9 0.583 -2.340 -0.680
H10 -0.751 -2.502 -1.854
H11 0.685 -1.566 -2.191
H12 -2.461 0.415 -0.335
H13 0.884 0.826 -1.002
H14 -0.466 2.517 0.248
H15 -1.105 1.205 1.252
H16 1.833 2.035 1.148
H17 0.992 1.543 2.578
H18 0.686 -0.741 1.601
H19 2.178 -0.413 0.696

Forces:
C1 -1821 -628 -325
C2 4184 -97 420
C3 -4657 824 382
F4 316 26 -60
C5 -394 -424 -1143
C6 157 140 796
C7 -25 473 -333
C8 -424 272 -50
H9 275 -404 640
H10 620 393 421
H11 708 502 -860
H12 640 -430 -289
H13 141 -35 79
H14 60 -143 -165
H15 -36 22 60
H16 139 97 -213
H17 -130 -167 477
H18 -94 -334 126
H19 342 -86 37

## Fc1ccc(/C=C/[C@@H]2C[C@H]2Br)cc1

Energy above the relaxed shape: 777 meV

Positions:
F1 3.589 -0.260 -3.814
C2 2.629 -0.134 -2.885
C3 2.316 -1.228 -2.096
C4 1.325 -1.094 -1.134
C5 0.644 0.117 -0.960
C6 -0.419 0.300 0.034
C7 -1.027 -0.666 0.733
C8 -2.074 -0.438 1.752
C9 -2.317 0.915 2.371
C10 -1.659 -0.160 3.169
Br11 -2.799 -1.139 4.898
C12 1.001 1.196 -1.773
C13 1.991 1.082 -2.742
H14 2.849 -2.156 -2.234
H15 1.092 -1.941 -0.505
H16 -0.739 1.326 0.179
H17 -0.753 -1.703 0.573
H18 -2.950 -1.066 1.666
H19 -3.338 1.161 2.619
H20 -1.701 1.750 2.072
H21 -0.605 -0.078 3.385
H22 0.490 2.141 -1.647
H23 2.266 1.913 -3.373

Forces:
F1 -2 0 6
C2 -5 9 -15
C3 -19 -4 31
C4 2 14 -10
C5 17 -26 -20
C6 -18 19 26
C7 71 -103 80
C8 -179 -311 306
C9 -234 -127 442
C10 -962 -614 924
Br11 1475 1283 -2256
C12 -17 13 3
C13 -1 7 6
H14 1 -8 0
H15 -1 -11 3
H16 6 16 12
H17 -6 6 4
H18 -63 58 -46
H19 -13 -21 -97
H20 33 43 105
H21 -90 -243 502
H22 5 2 -5
H23 1 0 -1

## CC(=O)Cc1ccc(NC(C)=O)s1

Energy above the relaxed shape: 7796 meV

Positions:
C1 -1.712 -3.274 0.765
C2 -2.446 -2.122 1.637
O3 -3.804 -2.234 1.708
C4 -1.504 -1.204 2.245
C5 -0.935 -0.061 1.267
C6 -1.682 0.875 0.373
C7 -0.872 1.458 -0.538
C8 0.248 1.025 -0.574
N9 1.292 1.680 -1.187
C10 2.692 1.442 -1.283
C11 3.478 2.195 -2.181
O12 3.065 0.315 -0.474
S13 0.686 -0.092 0.594
H14 -1.098 -2.781 0.017
H15 -1.117 -3.870 1.267
H16 -2.447 -3.817 0.015
H17 -2.094 -0.528 3.177
H18 -0.835 -1.450 2.736
H19 -2.780 0.916 0.566
H20 -1.347 2.164 -1.217
H21 1.147 2.499 -1.759
H22 3.002 2.666 -3.091
H23 4.059 2.831 -1.755
H24 4.247 1.337 -2.488

Forces:
C1 -5119 3860 -4189
C2 -5733 -4882 -2026
O3 7431 1635 132
C4 -12145 10622 -5075
C5 -1861 627 -2588
C6 -1603 -4346 5614
C7 -12093 5100 -1831
C8 12642 -2811 -179
N9 4543 1618 -2745
C10 -4254 -7970 6861
C11 6 -4628 -5234
O12 -891 6099 -4556
S13 -294 -1704 2016
H14 457 482 173
H15 2598 -3089 2844
H16 1068 776 2259
H17 1085 -1707 -2743
H18 11444 -5657 7625
H19 1075 488 -623
H20 624 175 11
H21 -1202 -55 185
H22 224 -811 1147
H23 3474 4285 2950
H24 -1475 1894 -25

## [O-]/[O+]=C\C(F)(F)F

Energy above the relaxed shape: 1351 meV

Positions:
O1 0.714 0.244 -1.954
O2 0.892 1.266 -0.757
C3 0.257 0.846 0.172
C4 -0.418 -0.563 0.303
F5 -1.444 -0.763 -0.517
F6 -0.932 -0.480 1.601
F7 0.558 -1.591 0.237
H8 0.325 1.373 0.978

Forces:
O1 602 1774 1552
O2 248 -1560 -4294
C3 -858 -4658 -2414
C4 656 -97 776
F5 1288 -240 797
F6 854 -844 -1813
F7 -2734 2448 267
H8 -56 3177 5129